**Enthalpies of homolysis (calculated, gas phase, 298.15 K, some bonds left out, ±2 kJ/mol)**

CC(C)CC(C)OC(=O)CN

| bond | radicals formed | enthalpy of homolysis (kJ/mol) |
| --- | --- | --- |
| C-H | [CH2]C(CC(C)C)OC(=O)CN + [H] | 430.7 |
| C-H | [CH2]C(C)CC(C)OC(=O)CN + [H] | 426.0 |
| C-O | CC(C)CC(C)[O] + NC[C]=O | 422.6 |
| N-H | CC(C)CC(C)OC(=O)C[NH] + [H] | 420.3 |
| C-H | CC(C)[CH]C(C)OC(=O)CN + [H] | 419.4 |
| C-H | C[C](CC(C)C)OC(=O)CN + [H] | 413.8 |
| C-H | C[C](C)CC(C)OC(=O)CN + [H] | 408.0 |
| C-C | CC(C)C[CH]OC(=O)CN + [CH3] | 375.4 |
| C-C | [CH2]C(C)C + C[CH]OC(=O)CN | 373.7 |
| C-C | C[CH]C + [CH2]C(C)OC(=O)CN | 371.8 |
| C-C | [CH3] + C[CH]CC(C)OC(=O)CN | 370.7 |
| C-C | CC(C)CC(C)O[C]=O + [CH2]N | 360.1 |
| C-N | [CH2]C(=O)OC(C)CC(C)C + [NH2] | 345.5 |
| C-H | CC(C)CC(C)OC(=O)[CH]N + [H] | 342.1 |

CC(C)OC(=O)CB(O)O

| bond | radicals formed | enthalpy of homolysis (kJ/mol) |
| --- | --- | --- |
| B-O | CC(C)OC(=O)C[B]O + [OH] | 642.4 |
| O-H | CC(C)OC(=O)CB([O])O + [H] | 501.1 |
| C-B | [CH2]C(=O)OC(C)C + O[B]O | 440.6 |
| C-O | CC(C)[O] + O=[C]CB(O)O | 431.8 |
| C-H | [CH2]C(C)OC(=O)CB(O)O + [H] | 431.2 |
| C-H | C[C](C)OC(=O)CB(O)O + [H] | 416.4 |
| C-H | CC(C)OC(=O)[CH]B(O)O + [H] | 392.8 |
| C-C | CC(C)O[C]=O + [CH2]B(O)O | 392.5 |
| C-O | C[CH]C + [O]C(=O)CB(O)O | 386.8 |
| C-C | [CH3] + C[CH]OC(=O)CB(O)O | 376.7 |

CC(C)OC(=O)CC(F)F

| bond | radicals formed | enthalpy of homolysis (kJ/mol) |
| --- | --- | --- |
| C-F | CC(C)OC(=O)C[CH]F + [F] | 507.5 |
| C-H | CC(C)OC(=O)C[C](F)F + [H] | 431.6 |
| C-O | CC(C)[O] + O=[C]CC(F)F | 431.3 |
| C-H | [CH2]C(C)OC(=O)CC(F)F + [H] | 430.8 |
| C-H | C[C](C)OC(=O)CC(F)F + [H] | 417.0 |
| C-H | CC(C)OC(=O)[CH]C(F)F + [H] | 411.5 |
| C-C | CC(C)O[C]=O + [CH2]C(F)F | 392.7 |
| C-O | C[CH]C + [O]C(=O)CC(F)F | 390.3 |
| C-C | [CH2]C(=O)OC(C)C + F[CH]F | 380.5 |
| C-C | [CH3] + C[CH]OC(=O)CC(F)F | 377.7 |